# Isomers of C16H16 (calculated, isolated molecules, 298.15 K, ±3 kJ/mol)

isomer                        ΔH relative to the lowest isomer listed (kJ/mol)
Cc1ccc(/C=C/c2ccc(C)cc2)cc1   0
Cc1cccc(/C=C/Cc2ccccc2)c1     21
CC#C/C=C/C=C/C=C/c1ccc(C)cc1  239